Conformers, computed (gas phase, atoms numbered as in the SMILES, hydrogens last, ±0.1 kcal/mol)

CSCOC(=O)c1cc2c(nn1)CCN2

conformer	shape	relative energy (kcal/mol)
1	C1-S2-C3-O4 66°; S2-C3-O4-C5 85°; C3-O4-C5-O6 6°; O4-C5-C7-C8 -173°	0.00
2	C1-S2-C3-O4 64°; S2-C3-O4-C5 178°; C3-O4-C5-O6 -3°; O4-C5-C7-C8 174°	1.04
3	C1-S2-C3-O4 81°; S2-C3-O4-C5 -96°; C3-O4-C5-O6 -1°; O4-C5-C7-C8 -13°	2.21
4	C1-S2-C3-O4 77°; S2-C3-O4-C5 -100°; C3-O4-C5-O6 -2°; O4-C5-C7-C8 -10°	2.22
5	C1-S2-C3-O4 -71°; S2-C3-O4-C5 -179°; C3-O4-C5-O6 0°; O4-C5-C7-C8 -8°	2.98

CSCOC(=O)c1cncc(Nc2nc[nH]n2)c1

conformer	shape	relative energy (kcal/mol)
1	C1-S2-C3-O4 -69°; S2-C3-O4-C5 -85°; C3-O4-C5-O6 -5°; O4-C5-C7-C8 -3°; C10-C11-N12-C13 -3°	0.00
2	C1-S2-C3-O4 -67°; S2-C3-O4-C5 178°; C3-O4-C5-O6 2°; O4-C5-C7-C8 179°; C10-C11-N12-C13 178°	0.19
3	C1-S2-C3-O4 -69°; S2-C3-O4-C5 177°; C3-O4-C5-O6 1°; O4-C5-C7-C8 -3°; C10-C11-N12-C13 179°	0.22
4	C1-S2-C3-O4 -69°; S2-C3-O4-C5 179°; C3-O4-C5-O6 1°; O4-C5-C7-C8 -1°; C10-C11-N12-C13 2°	0.74
5	C1-S2-C3-O4 -66°; S2-C3-O4-C5 -179°; C3-O4-C5-O6 3°; O4-C5-C7-C8 -177°; C10-C11-N12-C13 -178°	1.34

CSCOC(=O)c1nonc1/C=C/C1CCCC1

conformer	shape	relative energy (kcal/mol)
1	C1-S2-C3-O4 -69°; S2-C3-O4-C5 -84°; C3-O4-C5-O6 -6°; O4-C5-C7-N8 -2°; N10-C11-C12-C13 0°	0.00
2	C1-S2-C3-O4 -69°; S2-C3-O4-C5 -83°; C3-O4-C5-O6 -7°; O4-C5-C7-N8 -10°; N10-C11-C12-C13 6°	0.71
3	C1-S2-C3-O4 89°; S2-C3-O4-C5 -91°; C3-O4-C5-O6 0°; O4-C5-C7-N8 -2°; N10-C11-C12-C13 1°	0.83
4	C1-S2-C3-O4 -68°; S2-C3-O4-C5 -85°; C3-O4-C5-O6 -6°; O4-C5-C7-N8 -9°; N10-C11-C12-C13 2°	1.01
5	C1-S2-C3-O4 -67°; S2-C3-O4-C5 -177°; C3-O4-C5-O6 3°; O4-C5-C7-N8 5°; N10-C11-C12-C13 4°	1.79